**Reaction enthalpies from bond strengths (calculated, isolated molecules, 298.15 K, bond dissociation enthalpies in kcal/mol, ±0.5 kcal/mol)**

C=Cc1ncccc1C=O + Cl → C=Cc1nccc(Cl)c1C=O + [H][H]: ΔH 17.9 kcal/mol
  broken: C-H in C=Cc1ncccc1C=O 112.6, Cl-H in Cl 103.0
  formed: C-Cl in C=Cc1nccc(Cl)c1C=O 93.6, H-H in [H][H] 104.1